**Computed conformers (isolated molecules, atoms numbered as in the SMILES, hydrogens last, from a machine-learned potential, ±0.4 kJ/mol)**

ON[C@H]1CCC[C@]2(O)CCCCCC[C@H]2[C@H](OCc2cocn2)C1

conformer: shape | relative energy (kJ/mol)
- 1: H25-O1-N2-C3 132°; O1-N2-C3-C4 159°; C6-C7-O8-H34 -74°; C15-C16-O17-C18 153°; C16-O17-C18-C19 166° | 0.0
- 2: H25-O1-N2-C3 -124°; O1-N2-C3-C4 65°; C6-C7-O8-H34 61°; C15-C16-O17-C18 131°; C16-O17-C18-C19 66°; hydrogen bond N2-H···N23 2.25 Å | 5.0
- 3: H25-O1-N2-C3 -53°; O1-N2-C3-C4 166°; C6-C7-O8-H34 -75°; C15-C16-O17-C18 156°; C16-O17-C18-C19 -178° | 11.8
- 4: H25-O1-N2-C3 123°; O1-N2-C3-C4 55°; C6-C7-O8-H34 -162°; C15-C16-O17-C18 165°; C16-O17-C18-C19 -63° | 16.8
- 5: H25-O1-N2-C3 132°; O1-N2-C3-C4 167°; C6-C7-O8-H34 65°; C15-C16-O17-C18 139°; C16-O17-C18-C19 169° | 20.6

ON[C@H]1CCC[C@]2(O)CCCCCC[C@H]2[C@@H](OCc2cocn2)C1

- 1: H25-O1-N2-C3 -126°; O1-N2-C3-C4 73°; C6-C7-O8-H34 85°; C15-C16-O17-C18 -162°; C16-O17-C18-C19 151°; hydrogen bond O8-H···O17 1.96 Å | 0.0
- 2: H25-O1-N2-C3 124°; O1-N2-C3-C4 56°; C6-C7-O8-H34 89°; C15-C16-O17-C18 -104°; C16-O17-C18-C19 -162°; hydrogen bond O8-H···O17 1.92 Å | 0.5
- 3: H25-O1-N2-C3 -127°; O1-N2-C3-C4 74°; C6-C7-O8-H34 77°; C15-C16-O17-C18 -158°; C16-O17-C18-C19 178°; hydrogen bond O8-H···O17 1.97 Å | 0.7
- 4: H25-O1-N2-C3 129°; O1-N2-C3-C4 166°; C6-C7-O8-H34 -68°; C15-C16-O17-C18 -153°; C16-O17-C18-C19 179° | 6.6
- 5: H25-O1-N2-C3 125°; O1-N2-C3-C4 55°; C6-C7-O8-H34 -164°; C15-C16-O17-C18 -151°; C16-O17-C18-C19 70° | 7.8